Computed conformers of C[C@H]1C=C[C@@H](C(F)F)C=C1 (gas phase, atoms numbered as in the SMILES, hydrogens last, machine-learned potential, ±0.4 kJ/mol)

conformer: shape, energy above the lowest (kJ/mol)
1: C4-C5-C6-F7 -59°, 0.0
2: C4-C5-C6-F7 67°, 4.8